## Isomers of C18H20N4O2, computed (gas phase, 298.15 K, from a machine-learned potential, ±0.3 kcal/mol)

isomer	enthalpy above the lowest of these (kcal/mol)
O=C[C@@]12NCC[C@]1(C(=O)Nc1cccc3ccccc13)CNCN2	0.0
O=C[C@@]12NCC[C@@]1(C(=O)Nc1cccc3ccccc13)CNCN2	6.7